Computed bonds broken and formed (gas phase, 298.15 K, bond dissociation enthalpies in kcal/mol, ±0.5 kcal/mol)

COCN=C(C)OC + C -> CN=C(C)OC + COC; broken N-C in COCN=C(C)OC 79.3, C-H in C 104.7; formed N-C in CN=C(C)OC 78.7, C-H in COC 96.1; ΔH 184.0 - 174.8 = 9.2 kcal/mol

C#CCC=CCC=[N+]=[N-] + ClCl -> Cl + C#CCC=CC(Cl)C=[N+]=[N-]; broken H-C in C#CCC=CCC=[N+]=[N-] 73.9, Cl-Cl in ClCl 57.8; formed H-Cl in Cl 103.0, C-Cl in C#CCC=CC(Cl)C=[N+]=[N-] 57.8; ΔH 131.7 - 160.8 = -29.1 kcal/mol

C#CCC=CCN(C)C + OO -> C#CO + CN(C)CC=CCO; broken C-C in C#CCC=CCN(C)C 110.1, O-O in OO 50.1; formed C-O in C#CO 122.4, C-O in CN(C)CC=CCO 80.3; ΔH 160.2 - 202.7 = -42.5 kcal/mol

C#CCC=CC[N+](=O)[O-] + ClCl -> C#CCl + O=[N+]([O-])CC=CCCl; broken C-C in C#CCC=CC[N+](=O)[O-] 110.1, Cl-Cl in ClCl 57.8; formed C-Cl in C#CCl 109.6, C-Cl in O=[N+]([O-])CC=CCCl 68.9; ΔH 167.9 - 178.5 = -10.6 kcal/mol